Geometry of NN[C@H]1CN(C(=O)S)C[C@H]2CCCC[C@H]21, C10H19N3OS, computed (isolated molecules, Å, at the energy minimum)

Rotational constants (GHz): 0.713, 0.418, 0.291

34
NN[C@H]1CN(C(=O)S)C[C@H]2CCCC[C@H]21 C10H19N3OS
O 1.904 -1.474 -3.254
H 1.638 0.942 -0.065
H 0.778 2.347 1.664
H 0.206 -2.331 -1.965
H -1.157 1.141 2.877
H -1.482 3.281 1.685
C -1.411 -0.144 1.172
H -1.079 1.044 -1.427
H 0.057 -2.506 2.646
H -1.909 2.428 0.218
H 1.502 -2.714 1.912
H 0.471 3.148 0.134
H -1.207 -1.434 -1.385
H 3.043 0.482 -4.223
H 0.052 -3.506 0.077
N 0.379 -0.272 -2.067
H 0.393 1.818 -1.974
C -0.117 -1.463 -1.396
C 0.548 0.996 0.020
H -2.768 1.196 2.182
H 0.635 -0.252 1.745
C 0.071 -0.239 0.805
C 1.447 -0.410 -2.895
H 1.526 -1.556 -0.049
C 0.010 0.971 -1.410
C 0.184 2.290 0.747
H -1.693 -1.016 1.762
C 0.426 -1.514 0.029
N -0.097 -2.707 0.678
C -1.708 1.145 1.930
N 0.532 -3.021 1.917
S 2.151 1.143 -3.482
C -1.294 2.367 1.120
H -2.032 -0.180 0.272